Bonds broken and formed (computed, gas phase, 298.15 K, bond dissociation enthalpies in kJ/mol, machine-learned potential, ±2 kJ/mol)

CNC1CNCOC1N + [H][H] → CN + NC1CCNCO1
Broken: N-C in CNC1CNCOC1N 346.2, H-H in [H][H] 435.4
Formed: N-H in CN 416.3, C-H in NC1CCNCO1 424.3
ΔH = 781.6 - 840.6 = -59.0 kJ/mol